Conformers (computed, gas phase, atoms numbered as in the SMILES, hydrogens last, ±0.004 eV)

**CC(=O)[C@@]1(C(=O)N[C@@]23CC[C@H]2NC[C@@H]2CCC[C@H]23)CCCCO1**

conformer: shape | ΔE (eV)
- 1: C1-C2-C4-C5 -77°; C2-C4-C5-O6 76°; C4-C5-N7-C8 175°; C5-N7-C8-C9 65°; C2 on C4 axial; C5 on C4 equatorial; N7 on C8 axial; C9 on C8 equatorial; C10 on C11 equatorial; C15 on C14 equatorial; C17 on C18 equatorial | 0.000
- 2: C1-C2-C4-C5 42°; C2-C4-C5-O6 55°; C4-C5-N7-C8 -177°; C5-N7-C8-C9 63° | 0.139
- 3: C1-C2-C4-C5 60°; C2-C4-C5-O6 53°; C4-C5-N7-C8 -177°; C5-N7-C8-C9 63° | 0.172
- 4: C1-C2-C4-C5 -61°; C2-C4-C5-O6 71°; C4-C5-N7-C8 177°; C5-N7-C8-C9 63° | 0.175
- 5: C1-C2-C4-C5 42°; C2-C4-C5-O6 52°; C4-C5-N7-C8 -178°; C5-N7-C8-C9 61°; hydrogen bond N7-H···O23 2.03 Å | 0.251

**CC(=O)[C@@]1(C(=O)N[C@]23CC[C@@H]2NC[C@H]2CCC[C@H]23)CCCCO1**

- 1: C1-C2-C4-C5 78°; C2-C4-C5-O6 76°; C4-C5-N7-C8 -176°; C5-N7-C8-C9 -72° | 0.000
- 2: C1-C2-C4-C5 95°; C2-C4-C5-O6 -118°; C4-C5-N7-C8 -174°; C5-N7-C8-C9 -74° | 0.021
- 3: C1-C2-C4-C5 76°; C2-C4-C5-O6 -118°; C4-C5-N7-C8 -178°; C5-N7-C8-C9 -73° | 0.072
- 4: C1-C2-C4-C5 -45°; C2-C4-C5-O6 96°; C4-C5-N7-C8 178°; C5-N7-C8-C9 -72° | 0.074
- 5: C1-C2-C4-C5 91°; C2-C4-C5-O6 -123°; C4-C5-N7-C8 -173°; C5-N7-C8-C9 -73° | 0.153

**COc1cc(C(F)(F)F)nc(S(C)(=O)=O)n1**

- 1: C1-O2-C3-C4 -180°; C4-C5-C6-F7 1°; N10-C11-S12-C13 0° | 0.000
- 2: C1-O2-C3-C4 -180°; C4-C5-C6-F7 179°; N10-C11-S12-C13 0° | 0.056
- 3: C1-O2-C3-C4 180°; C4-C5-C6-F7 119°; N10-C11-S12-C13 174° | 0.111
- 4: C1-O2-C3-C4 0°; C4-C5-C6-F7 59°; N10-C11-S12-C13 0° | 0.277

**CC(C)(C)[C@@H](O)/C=C/[N+](=O)[O-]**

- 1: C1-C2-C5-O6 177°; C2-C5-O6-H22 -63°; C2-C5-C7-C8 -121°; C7-C8-N9-O10 -180° | 0.000
- 2: C1-C2-C5-O6 -179°; C2-C5-O6-H22 -168°; C2-C5-C7-C8 -110°; C7-C8-N9-O10 179° | 0.006
- 3: C1-C2-C5-O6 57°; C2-C5-O6-H22 -64°; C2-C5-C7-C8 104°; C7-C8-N9-O10 -179° | 0.062
- 4: C1-C2-C5-O6 -61°; C2-C5-O6-H22 74°; C2-C5-C7-C8 -5°; C7-C8-N9-O10 -1° | 0.218
- 5: C1-C2-C5-O6 170°; C2-C5-O6-H22 -65°; C2-C5-C7-C8 13°; C7-C8-N9-O10 -2° | 0.235

**CC(C)(C)[C@@H](O)/C=C\[N+](=O)[O-]**

- 1: C1-C2-C5-O6 62°; C2-C5-O6-H22 -167°; C2-C5-C7-C8 160°; C7-C8-N9-O10 24°; hydrogen bond O6-H···O10 2.12 Å | 0.000
- 2: C1-C2-C5-O6 61°; C2-C5-O6-H22 -164°; C2-C5-C7-C8 108°; C7-C8-N9-O10 -9° | 0.042
- 3: C1-C2-C5-O6 -62°; C2-C5-O6-H22 -74°; C2-C5-C7-C8 97°; C7-C8-N9-O10 3° | 0.057
- 4: C1-C2-C5-O6 58°; C2-C5-O6-H22 -72°; C2-C5-C7-C8 100°; C7-C8-N9-O10 176° | 0.057

**CS(=O)(=O)c1cc2c([nH]1)CC[C@@H](C(=O)NC(F)(F)C1CC1)C2**

- 1: C1-S2-C5-C6 81°; C11-C12-C13-O14 75°; C12-C13-N15-C16 168°; C13-N15-C16-F17 -69°; N15-C16-C19-C20 84° | 0.000
- 2: C1-S2-C5-C6 82°; C11-C12-C13-O14 38°; C12-C13-N15-C16 13°; C13-N15-C16-F17 56°; N15-C16-C19-C20 -155° | 0.000
- 3: C1-S2-C5-C6 80°; C11-C12-C13-O14 33°; C12-C13-N15-C16 -166°; C13-N15-C16-F17 69°; N15-C16-C19-C20 -82° | 0.006
- 4: C1-S2-C5-C6 81°; C11-C12-C13-O14 29°; C12-C13-N15-C16 176°; C13-N15-C16-F17 173°; N15-C16-C19-C20 151° | 0.006
- 5: C1-S2-C5-C6 -82°; C11-C12-C13-O14 19°; C12-C13-N15-C16 176°; C13-N15-C16-F17 177°; N15-C16-C19-C20 -99° | 0.043